# Bonds broken and formed (calculated, gas phase, 298.15 K, bond dissociation enthalpies in kJ/mol, machine-learned potential, ±2 kJ/mol)

C=C(C=CC(N)=O)c1ccncc1 + Cl → NC(=O)C=CCl + C=Cc1ccncc1; broken C-C in C=C(C=CC(N)=O)c1ccncc1 451.1, Cl-H in Cl 431.1; formed C-Cl in NC(=O)C=CCl 396.0, C-H in C=Cc1ccncc1 433.8; ΔH 882.2 - 829.8 = 52.4 kJ/mol

NC(=O)CCc1cccc(C=O)c1 + N → NC(N)=O + CCc1cccc(C=O)c1; broken C-C in NC(=O)CCc1cccc(C=O)c1 372.4, N-H in N 448.6; formed C-N in NC(N)=O 405.5, C-H in CCc1cccc(C=O)c1 426.2; ΔH 821.0 - 831.7 = -10.7 kJ/mol

O=Cc1ccncn1 + CCl → C + O=Cc1cc(Cl)ncn1; broken H-C in O=Cc1ccncn1 449.3, C-Cl in CCl 349.7; formed H-C in C 438.0, C-Cl in O=Cc1cc(Cl)ncn1 385.7; ΔH 799.0 - 823.7 = -24.7 kJ/mol